Conformers (calculated, gas phase, atoms numbered as in the SMILES, hydrogens last, ±0.4 kJ/mol)

C=C[C@H](C[C@@H](C=C)S(C)(=O)=O)OC(C)=O:

conformer: shape | relative energy (kJ/mol)
1: C1-C2-C3-C4 -119°; C2-C3-C4-C5 174°; C3-C4-C5-C6 -42°; C4-C5-C6-C7 -116°; C4-C5-S8-C9 155° | 0.0
2: C1-C2-C3-C4 -110°; C2-C3-C4-C5 135°; C3-C4-C5-C6 161°; C4-C5-C6-C7 -120°; C4-C5-S8-C9 174° | 1.0
3: C1-C2-C3-C4 -7°; C2-C3-C4-C5 -170°; C3-C4-C5-C6 177°; C4-C5-C6-C7 -119°; C4-C5-S8-C9 -172° | 2.4
4: C1-C2-C3-C4 -123°; C2-C3-C4-C5 -170°; C3-C4-C5-C6 175°; C4-C5-C6-C7 26°; C4-C5-S8-C9 -165° | 7.3

c1cc([C@H]2CC[C@@H]2C2CCC2)ccn1:

1: C2-C3-C4-C5 -50°; C6-C7-C8-C9 -178° | 0.0
2: C2-C3-C4-C5 -49°; C6-C7-C8-C9 54° | 1.6
3: C2-C3-C4-C5 -112°; C6-C7-C8-C9 -53° | 3.5
4: C2-C3-C4-C5 -154°; C6-C7-C8-C9 51° | 3.6
5: C2-C3-C4-C5 -33°; C6-C7-C8-C9 -177° | 7.4

CC(=O)OCC(=O)/C=C\c1ccc([N+](=O)[O-])cc1:

1: C1-C2-O4-C5 174°; C2-O4-C5-C6 -74°; O4-C5-C6-O7 -2°; C5-C6-C8-C9 -56°; C8-C9-C10-C11 148° | 0.0
2: C1-C2-O4-C5 173°; C2-O4-C5-C6 -69°; O4-C5-C6-O7 -9°; C5-C6-C8-C9 -143°; C8-C9-C10-C11 -145° | 0.6
3: C1-C2-O4-C5 173°; C2-O4-C5-C6 -68°; O4-C5-C6-O7 -10°; C5-C6-C8-C9 -145°; C8-C9-C10-C11 40° | 0.7
4: C1-C2-O4-C5 -179°; C2-O4-C5-C6 67°; O4-C5-C6-O7 -170°; C5-C6-C8-C9 53°; C8-C9-C10-C11 -142° | 4.6
5: C1-C2-O4-C5 -176°; C2-O4-C5-C6 67°; O4-C5-C6-O7 20°; C5-C6-C8-C9 -22°; C8-C9-C10-C11 -59° | 8.8

CSc1cc(CN)cc(Cc2ccccc2)n1:

1: C1-S2-C3-C4 177°; C4-C5-C6-N7 -142°; C5-C6-N7-H24 67°; C8-C9-C10-C11 -106°; C9-C10-C11-C12 89° | 0.0
2: C1-S2-C3-C4 180°; C4-C5-C6-N7 104°; C5-C6-N7-H24 60°; C8-C9-C10-C11 5°; C9-C10-C11-C12 87° | 0.2
3: C1-S2-C3-C4 -177°; C4-C5-C6-N7 -150°; C5-C6-N7-H24 -172°; C8-C9-C10-C11 94°; C9-C10-C11-C12 -112° | 0.8
4: C1-S2-C3-C4 180°; C4-C5-C6-N7 -89°; C5-C6-N7-H24 -58°; C8-C9-C10-C11 -67°; C9-C10-C11-C12 -64° | 2.2
5: C1-S2-C3-C4 180°; C4-C5-C6-N7 -92°; C5-C6-N7-H24 58°; C8-C9-C10-C11 62°; C9-C10-C11-C12 68° | 3.0

C[C@H](N)CCF:

1: C1-C2-N3-H11 -51°; C1-C2-C4-C5 -170°; C2-C4-C5-F6 67° | 0.0
2: C1-C2-N3-H11 174°; C1-C2-C4-C5 -177°; C2-C4-C5-F6 61° | 3.2
3: C1-C2-N3-H11 49°; C1-C2-C4-C5 57°; C2-C4-C5-F6 -79° | 4.2
4: C1-C2-N3-H11 180°; C1-C2-C4-C5 -62°; C2-C4-C5-F6 -59° | 5.0
5: C1-C2-N3-H11 60°; C1-C2-C4-C5 -63°; C2-C4-C5-F6 -174° | 5.7

16
C[C@H](N)CCF conformer 1, 0.0 kJ/mol
C 1.04 1.50 -0.40
C 0.53 0.08 -0.23
N 0.19 -0.59 -1.49
C -0.70 0.05 0.68
C -1.10 -1.34 1.09
F -0.11 -1.88 1.91
H 1.91 1.52 -1.06
H 0.27 2.13 -0.85
H 1.33 1.94 0.55
H 1.31 -0.52 0.25
H -0.43 0.01 -2.03
H 1.02 -0.72 -2.05
H -0.51 0.65 1.58
H -1.54 0.52 0.16
H -2.02 -1.34 1.67
H -1.19 -1.99 0.22

16
C[C@H](N)CCF conformer 2, 3.2 kJ/mol
C -1.78 0.22 0.76
C -0.57 0.34 -0.14
N -0.85 -0.35 -1.40
C 0.69 -0.15 0.59
C 1.96 -0.01 -0.20
F 2.19 1.33 -0.50
H -1.96 -0.83 1.02
H -1.63 0.77 1.69
H -2.67 0.60 0.27
H -0.42 1.39 -0.39
H -0.11 -0.22 -2.07
H -0.95 -1.35 -1.24
H 0.80 0.40 1.53
H 0.56 -1.21 0.85
H 1.91 -0.55 -1.15
H 2.82 -0.37 0.36

16
C[C@H](N)CCF conformer 3, 4.2 kJ/mol
C 0.70 0.88 1.14
C 0.21 -0.47 0.65
N 1.27 -1.11 -0.14
C -1.04 -0.37 -0.22
C -0.91 0.51 -1.45
F -1.02 1.85 -1.09
H 1.04 1.49 0.31
H -0.09 1.41 1.66
H 1.54 0.74 1.83
H -0.07 -1.07 1.52
H 2.14 -1.08 0.37
H 1.06 -2.08 -0.30
H -1.31 -1.38 -0.57
H -1.88 -0.01 0.37
H -1.70 0.31 -2.16
H 0.06 0.37 -1.92

16
C[C@H](N)CCF conformer 4, 5.0 kJ/mol
C -0.33 -1.47 0.54
C -0.09 -0.47 -0.57
N 0.85 -1.07 -1.53
C 0.40 0.88 -0.04
C -0.58 1.60 0.86
F -1.77 1.83 0.18
H -0.66 -2.42 0.12
H 0.58 -1.64 1.11
H -1.10 -1.12 1.24
H -1.02 -0.30 -1.11
H 1.03 -0.42 -2.29
H 1.74 -1.24 -1.08
H 1.33 0.73 0.52
H 0.63 1.53 -0.88
H -0.82 1.01 1.75
H -0.19 2.57 1.17

Cc1nncn1[C@H](C(N)=O)[C@H]1CC[C@@H]([Si](C)(C)C)SCN1:

1: C5-N6-C7-C8 69°; N6-C7-C8-N9 19°; C7-C8-N9-H27 -178°; N6-C7-C11-C12 -51°; C13-C14-Si15-C16 -70° | 0.0
2: C5-N6-C7-C8 41°; N6-C7-C8-N9 177°; C7-C8-N9-H27 174°; N6-C7-C11-C12 77°; C13-C14-Si15-C16 -68°; hydrogen bond N9-H···N21 2.07 Å | 6.1
3: C5-N6-C7-C8 42°; N6-C7-C8-N9 -175°; C7-C8-N9-H27 17°; N6-C7-C11-C12 78°; C13-C14-Si15-C16 -48°; hydrogen bond N9-H···N21 2.05 Å | 10.4
4: C5-N6-C7-C8 -120°; N6-C7-C8-N9 44°; C7-C8-N9-H27 -176°; N6-C7-C11-C12 -161°; C13-C14-Si15-C16 176° | 10.6
5: C5-N6-C7-C8 53°; N6-C7-C8-N9 -83°; C7-C8-N9-H27 179°; N6-C7-C11-C12 -71°; C13-C14-Si15-C16 -48°; hydrogen bond N9-H···N21 2.09 Å | 12.4